**Bond dissociation enthalpies, calculated (gas phase, 298.15 K, ±2 kJ/mol)**

**CC(C)c1ccnc(S)c1**

| bond | radicals formed | bond dissociation enthalpy (kJ/mol) |
| --- | --- | --- |
| C-H | CC(C)c1[c]cnc(S)c1 + [H] | 474.9 |
| C-H | CC(C)c1[c]c(S)ncc1 + [H] | 472.7 |
| C-H | CC(C)c1c[c]nc(S)c1 + [H] | 451.1 |
| C-H | [CH2]C(C)c1ccnc(S)c1 + [H] | 425.8 |
| C-C | C[CH]C + Sc1c[c]ccn1 | 424.0 |
| C-H | C[C](C)c1ccnc(S)c1 + [H] | 364.0 |
| S-H | CC(C)c1ccnc([S])c1 + [H] | 360.4 |
| C-S | CC(C)c1c[c]ncc1 + [SH] | 355.9 |
| C-C | [CH3] + C[CH]c1ccnc(S)c1 | 323.6 |

**CN(C)C1=NNCC1**

| bond | radicals formed | bond dissociation enthalpy (kJ/mol) |
| --- | --- | --- |
| C-N | C[N]C + [C]1=NNCC1 | 417.4 |
| C-H | [CH2]N(C)C1=NNCC1 + [H] | 379.2 |
| C-H | CN(C)C1=NN[CH]C1 + [H] | 376.1 |
| C-H | CN(C)C1=NNC[CH]1 + [H] | 350.3 |
| N-H | CN(C)C1=N[N]CC1 + [H] | 337.4 |
| C-N | [CH3] + C[N]C1=NNCC1 | 266.0 |

**COC(=O)C(CO)CSC**

| bond | radicals formed | bond dissociation enthalpy (kJ/mol) |
| --- | --- | --- |
| O-H | COC(=O)C(C[O])CSC + [H] | 449.8 |
| C-H | [CH2]OC(=O)C(CO)CSC + [H] | 425.6 |
| C-O | C[O] + CSCC([C]=O)CO | 424.6 |
| C-O | [CH2]C(CSC)C(=O)OC + [OH] | 404.2 |
| C-H | [CH2]SCC(CO)C(=O)OC + [H] | 393.8 |
| C-H | COC(=O)C([CH]O)CSC + [H] | 392.6 |
| C-H | COC(=O)C([CH]SC)CO + [H] | 388.4 |
| C-C | CO[C]=O + CSC[CH]CO | 383.7 |
| C-H | COC(=O)[C](CO)CSC + [H] | 381.9 |
| C-O | [CH3] + CSCC(CO)C([O])=O | 374.4 |
| C-C | COC(=O)[CH]CSC + [CH2]O | 336.0 |
| C-C | COC(=O)[CH]CO + [CH2]SC | 322.1 |
| C-S | COC(=O)C(CO)C[S] + [CH3] | 308.4 |
| C-S | [CH2]C(CO)C(=O)OC + C[S] | 306.3 |

**Oc1cscc1F**

| bond | radicals formed | bond dissociation enthalpy (kJ/mol) |
| --- | --- | --- |
| C-F | Oc1[c]csc1 + [F] | 525.8 |
| C-H | Oc1cs[c]c1F + [H] | 502.5 |
| C-H | Oc1[c]scc1F + [H] | 501.4 |
| C-O | [OH] + Fc1[c]csc1 | 470.0 |
| O-H | [O]c1cscc1F + [H] | 352.6 |